Enthalpies of homolysis (computed, gas phase, 298.15 K, machine-learned potential, ±0.6 kcal/mol)

NC(=O)CC(=O)Nc1cccc(C=O)c1:

bond: radicals formed | enthalpy of homolysis (kcal/mol)
- C-C: N[C]=O + [CH2]C(=O)Nc1cccc(C=O)c1 | 86.3
- C-C: [CH2]C(N)=O + O=[C]Nc1cccc(C=O)c1 | 87.1
- C-N: NC(=O)C[C]=O + [NH]c1cccc(C=O)c1 | 87.7
- C-H: NC(=O)CC(=O)Nc1cccc([C]=O)c1 + hydrogen atom ([H]) | 91.2
- C-H: NC(=O)[CH]C(=O)Nc1cccc(C=O)c1 + hydrogen atom ([H]) | 92.7
- C-C: NC(=O)CC(=O)Nc1c[c]ccc1 + formyl radical ([CH]=O) | 99.2
- N-H: NC(=O)CC(=O)[N]c1cccc(C=O)c1 + hydrogen atom ([H]) | 99.7
- C-N: amino radical ([NH2]) + O=[C]CC(=O)Nc1cccc(C=O)c1 | 102.3
- C-H: NC(=O)CC(=O)Nc1c[c]cc(C=O)c1 + hydrogen atom ([H]) | 112.9
- C-H: NC(=O)CC(=O)Nc1[c]ccc(C=O)c1 + hydrogen atom ([H]) | 113.3
- C-N: [NH]C(=O)CC(N)=O + O=Cc1c[c]ccc1 | 113.4
- C-H: NC(=O)CC(=O)Nc1[c]c(C=O)ccc1 + hydrogen atom ([H]) | 113.8
- C-H: NC(=O)CC(=O)Nc1cc[c]c(C=O)c1 + hydrogen atom ([H]) | 114.1
- N-H: [NH]C(=O)CC(=O)Nc1cccc(C=O)c1 + hydrogen atom ([H]) | 114.7

Sc1ccc(Cc2ccccc2)s1:

- S-H: [S]c1ccc(Cc2ccccc2)s1 + hydrogen atom ([H]) | 73.8
- C-H: Sc1ccc([CH]c2ccccc2)s1 + hydrogen atom ([H]) | 78.6
- C-C: [CH2]c1ccc(S)s1 + phenyl radical ([c]1ccccc1) | 87.4
- C-S: sulfanyl radical ([SH]) + [c]1ccc(Cc2ccccc2)s1 | 91.8
- C-C: Sc1cc[c]s1 + benzyl radical ([CH2]c1ccccc1) | 95.0
- C-H: Sc1ccc(Cc2c[c]ccc2)s1 + hydrogen atom ([H]) | 112.5
- C-H: Sc1ccc(Cc2[c]cccc2)s1 + hydrogen atom ([H]) | 112.7
- C-H: Sc1ccc(Cc2cc[c]cc2)s1 + hydrogen atom ([H]) | 113.0
- C-H: Sc1c[c]c(Cc2ccccc2)s1 + hydrogen atom ([H]) | 115.1
- C-H: Sc1[c]cc(Cc2ccccc2)s1 + hydrogen atom ([H]) | 116.0